Computed bond strengths (isolated molecules, 298.15 K, some bonds left out, machine-learned potential, ±0.5 kcal/mol):

CCCC(Br)CC:

bond: radicals formed; bond dissociation enthalpy (kcal/mol)
C-C: [CH3] (methyl radical) + [CH2]CC(Br)CC; 89.7
C-C: [CH2]C (ethyl radical) + [CH2]C(Br)CC; 86.9
C-C: [CH2]CC + CC[CH]Br; 89.4
C-Br: CC[CH]CCC + [Br] (bromine atom); 72.0
C-C: CCC[CH]Br + [CH2]C (ethyl radical); 88.8
C-C: [CH2]C(Br)CCC + [CH3] (methyl radical); 88.0
C-H: [CH2]CCC(Br)CC + [H] (hydrogen atom); 101.3
C-H: C[CH]CC(Br)CC + [H] (hydrogen atom); 98.9
C-H: CC[CH]C(Br)CC + [H] (hydrogen atom); 96.2
C-H: CCC[C](Br)CC + [H] (hydrogen atom); 97.4
C-H: C[CH]C(Br)CCC + [H] (hydrogen atom); 95.8
C-H: [CH2]CC(Br)CCC + [H] (hydrogen atom); 101.8

OCCN1C=CNC=C1:

C-O: [OH] (hydroxyl radical) + [CH2]CN1C=CNC=C1; 96.1
C-C: [CH2]O + [CH2]N1C=CNC=C1; 77.6
C-N: [CH2]CO + C1=CNC=C[N]1; 49.2
O-H: [O]CCN1C=CNC=C1 + [H] (hydrogen atom); 104.0
C-H: O[CH]CN1C=CNC=C1 + [H] (hydrogen atom); 93.6
C-H: OC[CH]N1C=CNC=C1 + [H] (hydrogen atom); 88.7
C-H: OCCN1[C]=CNC=C1 + [H] (hydrogen atom); 98.0
C-H: OCCN1C=[C]NC=C1 + [H] (hydrogen atom); 99.0
N-H: OCCN1C=C[N]C=C1 + [H] (hydrogen atom); 62.1

CC(=O)C1CCN(F)C1:

C-C: [CH3] (methyl radical) + O=[C]C1CCN(F)C1; 85.3
C-C: C[C]=O (acetyl radical) + FN1C[CH]CC1; 81.6
F-N: CC(=O)C1CC[N]C1 + [F] (fluorine atom); 70.3
C-H: [CH2]C(=O)C1CCN(F)C1 + [H] (hydrogen atom); 97.2
C-H: CC(=O)[C]1CCN(F)C1 + [H] (hydrogen atom); 89.1
C-H: CC(=O)C1[CH]CN(F)C1 + [H] (hydrogen atom); 98.7

COCC(O)CF:

C-O: [CH3] (methyl radical) + [O]CC(O)CF; 84.5
C-O: C[O] (methoxy radical) + [CH2]C(O)CF; 86.6
C-C: [CH2]OC + O[CH]CF; 84.0
C-O: COC[CH]CF + [OH] (hydroxyl radical); 97.8
C-C: COC[CH]O + [CH2]F; 88.3
C-F: [CH2]C(O)COC + [F] (fluorine atom); 112.8
C-H: [CH2]OCC(O)CF + [H] (hydrogen atom); 97.0
C-H: CO[CH]C(O)CF + [H] (hydrogen atom); 96.6
C-H: COC[C](O)CF + [H] (hydrogen atom); 93.5
O-H: COCC([O])CF + [H] (hydrogen atom); 107.3
C-H: COCC(O)[CH]F + [H] (hydrogen atom); 101.3